Isomers (computed, gas phase, 298.15 K):

C16H12O2 (±0.03 eV):

isomer                          relative enthalpy (eV)
Cc1ccc(-c2cc(=O)c3ccccc3o2)cc1  0.000
CC(=O)c1ccc2cc(-c3ccccc3)oc2c1  0.031
O=c1cc(Cc2ccccc2)oc2ccccc12     0.135
CC(=O)c1cc2ccc(-c3ccccc3)cc2o1  0.140
O=Cc1ccc2cc(Cc3ccccc3)oc2c1     0.348
c1ccc(Oc2ccc(-c3ccccc3)o2)cc1   1.015
C#Cc1cccc(C(=O)OCc2ccccc2)c1    1.498
C#CCOC(=O)c1cccc(-c2ccccc2)c1   1.587

C11H14N2S2 (±0.03 eV):

isomer                              relative enthalpy (eV)
Cc1ncc2c(n1)CS[C@@]1(C)CCS[C@@H]21  0.000
CN(C)CSSCc1ccc(C#N)cc1              0.956

C15H17BrClF3O3 (±0.014 eV):

isomer                                                                  relative enthalpy (eV)
O[C@@H]1C[C@@H](C(F)(F)F)[C@@H]1C#C[C@@]1(CC[C@H]2CO2)OCC[C@]1(Cl)Br    0.000
O[C@@H]1C[C@@H](C(F)(F)F)[C@@H]1C#C[C@@]1(CC[C@H]2CO2)OCC[C@@]1(Cl)Br   0.004
O[C@@H]1C[C@@H](C(F)(F)F)[C@@H]1C#C[C@]1(CC[C@@H]2CO2)OCC[C@]1(Cl)Br    0.046
O[C@@H]1C[C@@H](C(F)(F)F)[C@@H]1C#C[C@@]1(CC[C@@H]2CO2)OCC[C@@]1(Cl)Br  0.087

C5H6 (±0.011 eV):

isomer                           relative enthalpy (eV)
C=CC#CC                          0.000
C#C/C=C\C                        0.041
C=C=CC=C                         0.050
isopropenylacetylene, C#CC(=C)C  0.053
ethynylcyclopropane, C#CC1CC1    0.496

C10H23NSi (±0.02 eV):

isomer                            relative enthalpy (eV)
CC(C)[C@@H]1NCC[C@H]1[Si](C)(C)C  0.000
C/N=C(\CC(C)(C)C)[Si](C)(C)C      0.462
CN(C)C[Si](C)(C)C1CCCC1           0.717
C[Si](C)(C)C[C@@H](CN)C1CCC1      0.727
C[Si](C)(C)[C@@H](CN)CC1CCC1      0.809

C7H8FNO4 (±0.01 eV):

isomer                              relative enthalpy (eV)
O=C(O)C[C@@H]1C(=O)NC(=O)[C@H]1CF   0.000
O=C(O)C[C@@H]1C(=O)NC(=O)[C@@H]1CF  0.042

C6H12N2O3 (±0.009 eV):

isomer                         relative enthalpy (eV)
CC(=O)NC[C@@](N)(O)[C@@H]1CO1  0.000
CC(=O)NC[C@@](N)(O)[C@H]1CO1   0.023

C7H9F3O3S (±0.01 eV):

isomer                          relative enthalpy (eV)
C=C(CO/C=C/C(F)(F)F)S(C)(=O)=O  0.000
C=C(CO/C=C\C(F)(F)F)S(C)(=O)=O  0.070